Bonds broken and formed (computed, isolated molecules, 298.15 K, bond dissociation enthalpies in kJ/mol, ±3 kJ/mol)

N#Cc1coc(Cc2ccccc2)n1 + hydrogen bromide (Br) → Brc1coc(Cc2ccccc2)n1 + hydrogen cyanide (C#N)
Broken: C-C in N#Cc1coc(Cc2ccccc2)n1 576.6, Br-H in hydrogen bromide (Br) 364.7
Formed: C-Br in Brc1coc(Cc2ccccc2)n1 357.6, C-H in hydrogen cyanide (C#N) 528.3
ΔH = 941.3 - 885.9 = 55.4 kJ/mol